Bond dissociation enthalpy by substituent (computed, gas phase, 298.15 K, machine-learned potential, ±2 kJ/mol)

| substituent | molecule | product | bond dissociation enthalpy (kJ/mol) |
| --- | --- | --- | --- |
| methylthio | CSc1cccc(CCCN)c1 | CSc1cccc(C[CH]CN)c1 + [H] | 411 |
| isopropyl | CC(C)c1cccc(CCCN)c1 | CC(C)c1cccc(C[CH]CN)c1 + [H] | 415 |
| dimethylamino | CN(C)c1cccc(CCCN)c1 | CN(C)c1cccc(C[CH]CN)c1 + [H] | 415 |
| methoxy | COc1cccc(CCCN)c1 | COc1cccc(C[CH]CN)c1 + [H] | 416 |
| cyclopropyl | NCCCc1cccc(C2CC2)c1 | NC[CH]Cc1cccc(C2CC2)c1 + [H] | 416 |
| amino | NCCCc1cccc(N)c1 | NC[CH]Cc1cccc(N)c1 + [H] | 416 |
| hydroxy | NCCCc1cccc(O)c1 | NC[CH]Cc1cccc(O)c1 + [H] | 416 |
| acetamido | CC(=O)Nc1cccc(CCCN)c1 | CC(=O)Nc1cccc(C[CH]CN)c1 + [H] | 416 |
| phenyl | NCCCc1cccc(-c2ccccc2)c1 | NC[CH]Cc1cccc(-c2ccccc2)c1 + [H] | 416 |
| aminomethyl | NCCCc1cccc(CN)c1 | NC[CH]Cc1cccc(CN)c1 + [H] | 416 |
| ethyl | CCc1cccc(CCCN)c1 | CCc1cccc(C[CH]CN)c1 + [H] | 416 |
| acetyl | CC(=O)c1cccc(CCCN)c1 | CC(=O)c1cccc(C[CH]CN)c1 + [H] | 416 |
| mercapto | NCCCc1cccc(S)c1 | NC[CH]Cc1cccc(S)c1 + [H] | 416 |
| methyl | Cc1cccc(CCCN)c1 | Cc1cccc(C[CH]CN)c1 + [H] | 416 |
| hydroxymethyl | NCCCc1cccc(CO)c1 | NC[CH]Cc1cccc(CO)c1 + [H] | 416 |
| chloro | NCCCc1cccc(Cl)c1 | NC[CH]Cc1cccc(Cl)c1 + [H] | 416 |
| methylsulfonyl | CS(=O)(=O)c1cccc(CCCN)c1 | CS(=O)(=O)c1cccc(C[CH]CN)c1 + [H] | 416 |
| bromo | NCCCc1cccc(Br)c1 | NC[CH]Cc1cccc(Br)c1 + [H] | 416 |
| trifluoromethyl | NCCCc1cccc(C(F)(F)F)c1 | NC[CH]Cc1cccc(C(F)(F)F)c1 + [H] | 416 |
| ethynyl | C#Cc1cccc(CCCN)c1 | C#Cc1cccc(C[CH]CN)c1 + [H] | 416 |
| cyano | N#Cc1cccc(CCCN)c1 | N#Cc1cccc(C[CH]CN)c1 + [H] | 416 |
| formyl | NCCCc1cccc(C=O)c1 | NC[CH]Cc1cccc(C=O)c1 + [H] | 416 |
| nitro | NCCCc1cccc([N+](=O)[O-])c1 | NC[CH]Cc1cccc([N+](=O)[O-])c1 + [H] | 416 |
| acetoxy | CC(=O)Oc1cccc(CCCN)c1 | CC(=O)Oc1cccc(C[CH]CN)c1 + [H] | 416 |
| methoxycarbonyl | COC(=O)c1cccc(CCCN)c1 | COC(=O)c1cccc(C[CH]CN)c1 + [H] | 416 |
| benzyl | NCCCc1cccc(Cc2ccccc2)c1 | NC[CH]Cc1cccc(Cc2ccccc2)c1 + [H] | 416 |
| vinyl | C=Cc1cccc(CCCN)c1 | C=Cc1cccc(C[CH]CN)c1 + [H] | 416 |
| fluoro | NCCCc1cccc(F)c1 | NC[CH]Cc1cccc(F)c1 + [H] | 416 |
| carbamoyl | NCCCc1cccc(C(N)=O)c1 | NC[CH]Cc1cccc(C(N)=O)c1 + [H] | 417 |
| tert-butyl | CC(C)(C)c1cccc(CCCN)c1 | CC(C)(C)c1cccc(C[CH]CN)c1 + [H] | 417 |
| carboxy | NCCCc1cccc(C(=O)O)c1 | NC[CH]Cc1cccc(C(=O)O)c1 + [H] | 417 |
| H | NCCCc1ccccc1 | NC[CH]Cc1ccccc1 + [H] | 420 |

| substituent | molecule | product | bond dissociation enthalpy (kJ/mol) |
| --- | --- | --- | --- |
| H | CCC(Br)C(F)(F)F | CC[CH]C(F)(F)F + [Br] | 286 |
| 2-oxopropyl | CC(=O)CCCC(Br)C(F)(F)F | CC(=O)CCC[CH]C(F)(F)F + [Br] | 288 |
| trifluoromethoxy | FC(F)(F)OCCC(Br)C(F)(F)F | FC(F)(F)[CH]CCOC(F)(F)F + [Br] | 288 |
| methoxycarbonyl | COC(=O)CCC(Br)C(F)(F)F | COC(=O)CC[CH]C(F)(F)F + [Br] | 288 |
| propargyl | C#CCCCC(Br)C(F)(F)F | C#CCCC[CH]C(F)(F)F + [Br] | 288 |
| 4-cyanophenyl | N#Cc1ccc(CCC(Br)C(F)(F)F)cc1 | N#Cc1ccc(CC[CH]C(F)(F)F)cc1 + [Br] | 289 |
| carbamoyl | NC(=O)CCC(Br)C(F)(F)F | NC(=O)CC[CH]C(F)(F)F + [Br] | 289 |
| dihydroxyboryl | OB(O)CCC(Br)C(F)(F)F | OB(O)CC[CH]C(F)(F)F + [Br] | 290 |
| 4-chlorophenyl | FC(F)(F)C(Br)CCc1ccc(Cl)cc1 | FC(F)(F)[CH]CCc1ccc(Cl)cc1 + [Br] | 290 |

| substituent | molecule | product | bond dissociation enthalpy (kJ/mol) |
| --- | --- | --- | --- |
| tert-butyl | CC(C)(C)c1cc(C(N)=O)[nH]n1 | CC(C)(C)c1[c]c(C(N)=O)[nH]n1 + [H] | 499 |
| dimethylamino | CN(C)c1cc(C(N)=O)[nH]n1 | CN(C)c1[c]c(C(N)=O)[nH]n1 + [H] | 499 |
| phenyl | NC(=O)c1cc(-c2ccccc2)n[nH]1 | NC(=O)c1[c]c(-c2ccccc2)n[nH]1 + [H] | 500 |
| isopropyl | CC(C)c1cc(C(N)=O)[nH]n1 | CC(C)c1[c]c(C(N)=O)[nH]n1 + [H] | 500 |
| ethyl | CCc1cc(C(N)=O)[nH]n1 | CCc1[c]c(C(N)=O)[nH]n1 + [H] | 500 |
| methyl | Cc1cc(C(N)=O)[nH]n1 | Cc1[c]c(C(N)=O)[nH]n1 + [H] | 500 |
| vinyl | C=Cc1cc(C(N)=O)[nH]n1 | C=Cc1[c]c(C(N)=O)[nH]n1 + [H] | 501 |
| cyclopropyl | NC(=O)c1cc(C2CC2)n[nH]1 | NC(=O)c1[c]c(C2CC2)n[nH]1 + [H] | 501 |
| H | NC(=O)c1ccn[nH]1 | NC(=O)c1[c]cn[nH]1 + [H] | 502 |
| benzyl | NC(=O)c1cc(Cc2ccccc2)n[nH]1 | NC(=O)c1[c]c(Cc2ccccc2)n[nH]1 + [H] | 502 |
| amino | NC(=O)c1cc(N)n[nH]1 | NC(=O)c1[c]c(N)n[nH]1 + [H] | 503 |
| hydroxymethyl | NC(=O)c1cc(CO)n[nH]1 | NC(=O)c1[c]c(CO)n[nH]1 + [H] | 503 |
| aminomethyl | NCc1cc(C(N)=O)[nH]n1 | NCc1[c]c(C(N)=O)[nH]n1 + [H] | 504 |
| acetoxy | CC(=O)Oc1cc(C(N)=O)[nH]n1 | CC(=O)Oc1[c]c(C(N)=O)[nH]n1 + [H] | 504 |
| methylthio | CSc1cc(C(N)=O)[nH]n1 | CSc1[c]c(C(N)=O)[nH]n1 + [H] | 504 |
| mercapto | NC(=O)c1cc(S)n[nH]1 | NC(=O)c1[c]c(S)n[nH]1 + [H] | 505 |
| ethynyl | C#Cc1cc(C(N)=O)[nH]n1 | C#Cc1[c]c(C(N)=O)[nH]n1 + [H] | 505 |
| acetamido | CC(=O)Nc1cc(C(N)=O)[nH]n1 | CC(=O)Nc1[c]c(C(N)=O)[nH]n1 + [H] | 507 |
| methoxy | COc1cc(C(N)=O)[nH]n1 | COc1[c]c(C(N)=O)[nH]n1 + [H] | 507 |
| hydroxy | NC(=O)c1cc(O)n[nH]1 | NC(=O)c1[c]c(O)n[nH]1 + [H] | 507 |
| bromo | NC(=O)c1cc(Br)n[nH]1 | NC(=O)c1[c]c(Br)n[nH]1 + [H] | 508 |
| chloro | NC(=O)c1cc(Cl)n[nH]1 | NC(=O)c1[c]c(Cl)n[nH]1 + [H] | 508 |
| trifluoromethyl | NC(=O)c1cc(C(F)(F)F)n[nH]1 | NC(=O)c1[c]c(C(F)(F)F)n[nH]1 + [H] | 508 |
| cyano | N#Cc1cc(C(N)=O)[nH]n1 | N#Cc1[c]c(C(N)=O)[nH]n1 + [H] | 508 |
| methoxycarbonyl | COC(=O)c1cc(C(N)=O)[nH]n1 | COC(=O)c1[c]c(C(N)=O)[nH]n1 + [H] | 508 |
| acetyl | CC(=O)c1cc(C(N)=O)[nH]n1 | CC(=O)c1[c]c(C(N)=O)[nH]n1 + [H] | 508 |
| formyl | NC(=O)c1cc(C=O)n[nH]1 | NC(=O)c1[c]c(C=O)n[nH]1 + [H] | 508 |
| fluoro | NC(=O)c1cc(F)n[nH]1 | NC(=O)c1[c]c(F)n[nH]1 + [H] | 509 |
| carbamoyl | NC(=O)c1cc(C(N)=O)[nH]n1 | NC(=O)c1[c]c(C(N)=O)[nH]n1 + [H] | 510 |
| carboxy | NC(=O)c1cc(C(=O)O)n[nH]1 | NC(=O)c1[c]c(C(=O)O)n[nH]1 + [H] | 511 |
| methylsulfonyl | CS(=O)(=O)c1cc(C(N)=O)[nH]n1 | CS(=O)(=O)c1[c]c(C(N)=O)[nH]n1 + [H] | 512 |
| nitro | NC(=O)c1cc([N+](=O)[O-])n[nH]1 | NC(=O)c1[c]c([N+](=O)[O-])n[nH]1 + [H] | 512 |